# Acidities, calculated (isolated molecules, 298.15 K, ±0.5 kcal/mol)

## CC1(C=NO)SC1CN

ion formed,atom,deprotonation enthalpy (kcal/mol)
CC1(C=N[O-])SC1CN,O,352.1

## CC1(C=O)CCCC(C)(C=NO)CC1

ion formed,atom,deprotonation enthalpy (kcal/mol)
CC1(C=O)CCCC(C)(C=N[O-])CC1,O,358.9

## CC1(CCO)CCC1F

ion formed,atom,deprotonation enthalpy (kcal/mol)
CC1(CC[O-])CCC1F,O,370.0

## CC1(CN(N)c2cc(S)cc3cnnc(C=NO)c23)CCC1

ion formed,atom,deprotonation enthalpy (kcal/mol)
CC1(CN(N)c2cc([S-])cc3cnnc(C=NO)c23)CCC1,S,315.8
CC1(CN(N)c2cc(S)cc3cnnc(C=N[O-])c23)CCC1,O,344.8
CC1(CN([NH-])c2cc(S)cc3cnnc(C=NO)c23)CCC1,N,348.9

## CC1(CN)CCC1(Cl)NN

ion formed,atom,deprotonation enthalpy (kcal/mol)
CC1(C[NH-])CCC1(Cl)NN,N,383.6

## CC1(CNN)CC1

ion formed,atom,deprotonation enthalpy (kcal/mol)
CC1(C[N-]N)CC1,N,389.2
CC1(CN[NH-])CC1,N,394.3

## CC1(CNc2cc(Cl)c3c(c2)SCC3)CCc2nccnc2C1

ion formed,atom,deprotonation enthalpy (kcal/mol)
CC1(C[N-]c2cc(Cl)c3c(c2)SCC3)CCc2nccnc2C1,N,347.8

## CC1(F)CCC(S)CCC1CSc1cnncn1

ion formed,atom,deprotonation enthalpy (kcal/mol)
CC1(F)CCC([S-])CCC1CSc1cnncn1,S,342.2